**Enthalpies of isomers, calculated (isolated molecules, 298.15 K)**

C11H23N3O2S3 (±0.3 kcal/mol):

| isomer | relative enthalpy (kcal/mol) |
| --- | --- |
| CS[C@@H]1CCC[C@](S)(S(=O)(=O)N[C@@H]2CCNCN2)C1 | 0.0 |
| CS[C@@H]1CCC[C@](S)(S(=O)(=O)N[C@H]2CCNCN2)C1 | 0.3 |
| CS[C@@H]1CCC[C@@](S)(S(=O)(=O)N[C@@H]2CCNCN2)C1 | 2.1 |
| CS[C@@H]1CCC[C@@](S)(S(=O)(=O)N[C@H]2CCNCN2)C1 | 3.3 |

C14H13NO2 (±0.3 kcal/mol):

| isomer | relative enthalpy (kcal/mol) |
| --- | --- |
| C=CO[C@@H](/C=C/c1ccco1)c1ccncc1 | 0.0 |
| C=CO[C@@H](/C=C\c1ccco1)c1ccncc1 | 0.8 |

C11H16BrN3O (±0.3 kcal/mol):

| isomer | relative enthalpy (kcal/mol) |
| --- | --- |
| CO[C@@H]1CCC[C@]1(Br)CNc1ccnnc1 | 0.0 |
| CO[C@@H]1CCC[C@@]1(Br)CNc1ccnnc1 | 1.8 |

C13H17N3S (±0.7 kcal/mol):

| isomer | relative enthalpy (kcal/mol) |
| --- | --- |
| CCc1cccc(Nc2nsc(C(C)C)n2)c1 | 0.0 |
| C(=N\c1ccccc1)/[C@@]12CCN[C@@H]1NCSC2 | 32.6 |
| CSC(C)(C)c1ccc2nnccc2c1CN | 39.8 |
| c1ccc(/N=N/[C@@H]2NCC[C@@H]3CC[C@H]3S2)cc1 | 67.3 |
| C#CN1CC[C@@H](NCc2cc(S)cnc2C)C1 | 71.6 |
| C(#Cc1nnns1)CCC[C@@]12CCC[C@@H]1CC2 | 95.7 |

C11H15N (±0.2 kcal/mol):

| isomer | relative enthalpy (kcal/mol) |
| --- | --- |
| C=C(C)[C@@H]1C=CCC[C@H]1CC#N | 0.0 |
| C=C(C)[C@@H]1C=CCC[C@@H]1CC#N | 1.2 |

C8H12F2O2 (±0.5 kcal/mol):

| isomer | relative enthalpy (kcal/mol) |
| --- | --- |
| CC(C)[C@@]1(C(F)F)C[C@H]1C(=O)O | 0.0 |
| C=CC[C@@H](C)OC(=O)CC(F)F | 3.7 |